Calculated reaction energies (gas phase, 298.15 K, from a machine-learned potential, ±0.6 kcal/mol)

reaction                                                         reaction enthalpy (kcal/mol)
CCc1nc(SC)co1 + O[N+](=O)[O-] ⇌ CCc1nc(SC)c([N+](=O)[O-])o1 + O  -25.6
CCc1ncco1 + ClCl ⇌ CCc1ncc(Cl)o1 + Cl                            -25.5